Calculated proton affinities of CC(C)(CC(F)F)C(N)C(F)(F)c1nc[nH]c1C=NO (gas phase, 298.15 K, machine-learned potential, ±0.7 kcal/mol)

ion formed,atom,proton affinity (kcal/mol)
CC(C)(CC(F)F)C([NH3+])C(F)(F)c1nc[nH]c1C=NO,N,233.1
CC(C)(CC(F)F)C(N)C(F)(F)c1[nH+]c[nH]c1C=NO,N,228.7